Reaction energies, calculated (gas phase, 298.15 K, ±0.8 kcal/mol)

reaction	heat of reaction (kcal/mol)
COC(=O)c1ccc(C(=O)OC)s1 + nitric acid, O[N+](=O)[O-] = COC(=O)c1cc([N+](=O)[O-])c(C(=O)OC)s1 + water, O	-20.6
COC(=O)c1ccc(C(C)C)s1 + methane, C = methyl formate, COC=O + Cc1ccc(C(C)C)s1	10.1
COC(=O)c1ccc(C(F)(F)F)s1 + chlorine, ClCl = COC(=O)c1cc(Cl)c(C(F)(F)F)s1 + hydrogen chloride, Cl	-25.3
COC(=O)c1ccc(C2CC2)s1 + chlorine, ClCl = O=C(OCCl)c1ccc(C2CC2)s1 + hydrogen chloride, Cl	-27.9